Calculated geometry and vibrations (isolated molecules, Å, at the energy minimum)

CC(C)c1cnnc(CCCc2ccnc(C#N)c2)c1, C16H18N4:

Frequencies (harmonic, cm-1): 21, 32, 34, 58, 72, 94, 131, 142, 149, 179, 202, 240, 250, 267, 272, 284, 313, 342, 365, 368, 412, 461, 475, 482, 490, 540, 562, 569, 572, 633, 650, 734, 748, 754, 775, 839, 847, 864, 888, 901, 912, 927, 939, 948, 956, 980, 991, 998, 1009, 1035, 1054, 1073, 1078, 1124, 1128, 1143, 1153, 1177, 1180, 1206, 1226, 1238, 1268, 1282, 1292, 1305, 1319, 1342, 1356, 1368, 1379, 1385, 1404, 1425, 1428, 1438, 1464, 1485, 1491, 1496, 1498, 1500, 1507, 1513, 1521, 1583, 1602, 1640, 1644, 2284, 3029, 3032, 3035, 3037, 3039, 3051, 3079, 3090, 3102, 3108, 3113, 3118, 3126, 3166, 3184, 3192, 3192, 3202
Zero-point energy: 196.7 kcal/mol
Entropy at 298.15 K (vibrations below 60 cm^-1 counted as 60): 577.0 J/(mol K)
Rotational constants (GHz): 0.439, 0.362, 0.257

38
CC(C)c1cnnc(CCCc2ccnc(C#N)c2)c1
C 1.4926 0.1112 -3.0757
C 0.0482 -0.1149 -2.6393
C -0.7416 -0.8441 -3.7284
C -0.0644 -0.8689 -1.3389
C 0.7865 -1.9253 -0.9923
N 0.6925 -2.6257 0.1337
N -0.2493 -2.3168 1.0230
C -1.0931 -1.3152 0.7710
C -2.0819 -1.0150 1.8666
C -1.4177 -0.6341 3.1930
C -0.8463 0.7871 3.2354
C 0.2192 1.0520 2.2071
C 1.3728 0.2745 2.1329
C 2.2975 0.5117 1.1241
N 2.1567 1.4578 0.1931
C 1.0548 2.2074 0.2801
C 0.8707 3.1974 -0.7548
N 0.6698 3.9767 -1.5868
C 0.0744 2.0575 1.2573
C -1.0446 -0.5787 -0.4128
H 1.5139 0.7595 -3.9506
H 1.9711 -0.8288 -3.3525
H 2.0795 0.5800 -2.2869
H -0.4161 0.8621 -2.4784
H -1.7856 -0.9719 -3.4447
H -0.3156 -1.8325 -3.9066
H -0.7031 -0.2835 -4.6617
H 1.5920 -2.2335 -1.6448
H -2.7578 -0.2213 1.5405
H -2.6850 -1.9093 2.0277
H -2.1549 -0.7182 3.9924
H -0.6365 -1.3646 3.4056
H -0.4291 0.9641 4.2290
H -1.6544 1.5085 3.0987
H 1.5406 -0.5354 2.8294
H 3.1888 -0.0963 1.0477
H -0.7951 2.7005 1.2505
H -1.7497 0.2260 -0.5835

CC(=O)Nc1cc(CO)[nH]n1, C6H9N3O2:

Frequencies (harmonic, cm-1): 31, 38, 64, 84, 128, 167, 254, 310, 342, 366, 383, 473, 515, 530, 583, 627, 662, 710, 739, 813, 831, 974, 979, 1006, 1022, 1040, 1058, 1073, 1163, 1194, 1208, 1259, 1318, 1362, 1403, 1411, 1433, 1479, 1491, 1502, 1514, 1524, 1576, 1631, 1758, 3053, 3058, 3104, 3138, 3157, 3305, 3646, 3685, 3834
Zero-point energy: 100.1 kcal/mol
Entropy at 298.15 K (vibrations below 60 cm^-1 counted as 60): 440.8 J/(mol K)
Rotational constants (GHz): 3.430, 0.517, 0.459

20
CC(=O)Nc1cc(CO)[nH]n1
C 0.8546 -1.8497 3.3838
C 0.6007 -0.8167 2.3140
O 0.8741 0.3577 2.4689
N 0.0609 -1.3086 1.1595
C -0.2172 -0.5640 0.0165
C -0.0642 0.8180 -0.2189
C -0.4941 0.9781 -1.5199
C -0.6197 2.1862 -2.3864
O -0.2457 1.9185 -3.7305
N -0.8608 -0.2428 -1.9607
N -0.6905 -1.2129 -1.0398
H 0.5183 -1.4485 4.3355
H 0.3596 -2.7987 3.1914
H 1.9281 -2.0176 3.4512
H -0.1364 -2.2913 1.0896
H 0.3020 1.5602 0.4629
H -1.6569 2.5133 -2.4379
H -0.0343 2.9989 -1.9541
H 0.6891 1.7013 -3.7399
H -1.1675 -0.4815 -2.8851

CO[C@@H]1CCOC[C@H]1O, C6H12O3:

Frequencies (harmonic, cm-1): 77, 122, 182, 191, 236, 278, 365, 378, 404, 436, 458, 491, 540, 619, 827, 902, 914, 979, 1017, 1026, 1086, 1119, 1136, 1155, 1161, 1186, 1198, 1203, 1238, 1257, 1285, 1315, 1336, 1352, 1363, 1392, 1410, 1432, 1445, 1481, 1490, 1503, 1505, 1515, 1519, 2969, 2983, 2996, 3006, 3018, 3046, 3070, 3100, 3116, 3127, 3142, 3818
Zero-point energy: 115.7 kcal/mol
Entropy at 298.15 K (vibrations below 60 cm^-1 counted as 60): 386.5 J/(mol K)
Rotational constants (GHz): 2.402, 1.373, 0.933

21
CO[C@@H]1CCOC[C@H]1O
C -2.7376 -0.2317 0.0653
O -1.5719 -0.1069 0.8511
C -0.4007 0.1260 0.0884
C 0.0894 -1.0924 -0.6797
C 1.4415 -0.7801 -1.3042
O 2.3863 -0.3861 -0.3271
C 1.9743 0.7926 0.3356
C 0.6640 0.5694 1.0689
O 0.3115 1.7821 1.7008
H -2.8791 0.6493 -0.5674
H -3.5757 -0.3194 0.7503
H -2.7059 -1.1205 -0.5680
H -0.5871 0.9551 -0.6098
H 0.1883 -1.9328 0.0093
H -0.6162 -1.3743 -1.4627
H 1.8568 -1.6564 -1.7959
H 1.3342 0.0162 -2.0524
H 1.8508 1.6154 -0.3795
H 2.7586 1.0592 1.0391
H 0.8019 -0.2291 1.8064
H -0.5834 1.6646 2.0313